# Computed enthalpies of homolysis (gas phase, 298.15 K, from a machine-learned potential, ±2 kJ/mol)

## C=CC(C=O)c1ccc(C#N)cc1

bond: radicals formed; enthalpy of homolysis (kJ/mol)
C-C: C=CC(C=O)c1cc[c]cc1 + [C]#N; 558.2
C-H: C=CC(C=O)c1c[c]c(C#N)cc1 + hydrogen atom ([H]); 479.5
C-H: C=CC(C=O)c1[c]cc(C#N)cc1 + hydrogen atom ([H]); 475.1
C-H: [CH]=CC(C=O)c1ccc(C#N)cc1 + hydrogen atom ([H]); 466.8
C-H: C=[C]C(C=O)c1ccc(C#N)cc1 + hydrogen atom ([H]); 453.0
C-H: C=CC([C]=O)c1ccc(C#N)cc1 + hydrogen atom ([H]); 373.7
C-C: vinyl radical ([CH]=C) + N#Cc1ccc([CH]C=O)cc1; 342.1
C-C: C=C[CH]C=O + N#Cc1cc[c]cc1; 340.9
C-H: C=C[C](C=O)c1ccc(C#N)cc1 + hydrogen atom ([H]); 316.3
C-C: C=C[CH]c1ccc(C#N)cc1 + formyl radical ([CH]=O); 246.2

## C=CC(C=O)c1ccc(N)cc1

C-H: C=CC(C=O)c1c[c]c(N)cc1 + hydrogen atom ([H]); 474.0
C-H: C=CC(C=O)c1[c]cc(N)cc1 + hydrogen atom ([H]); 472.6
C-H: [CH]=CC(C=O)c1ccc(N)cc1 + hydrogen atom ([H]); 466.7
C-H: C=[C]C(C=O)c1ccc(N)cc1 + hydrogen atom ([H]); 452.8
C-N: C=CC(C=O)c1cc[c]cc1 + amino radical ([NH2]); 437.7
N-H: C=CC(C=O)c1ccc([NH])cc1 + hydrogen atom ([H]); 381.9
C-H: C=CC([C]=O)c1ccc(N)cc1 + hydrogen atom ([H]); 374.7
C-C: C=C[CH]C=O + Nc1cc[c]cc1; 346.7
C-C: vinyl radical ([CH]=C) + Nc1ccc([CH]C=O)cc1; 332.0
C-H: C=C[C](C=O)c1ccc(N)cc1 + hydrogen atom ([H]); 311.5
C-C: C=C[CH]c1ccc(N)cc1 + formyl radical ([CH]=O); 250.8

## C=CC(C=O)c1ccccc1

C-H: C=CC(C=O)c1[c]cccc1 + hydrogen atom ([H]); 473.0
C-H: C=CC(C=O)c1cc[c]cc1 + hydrogen atom ([H]); 472.7
C-H: C=CC(C=O)c1c[c]ccc1 + hydrogen atom ([H]); 471.7
C-H: [CH]=CC(C=O)c1ccccc1 + hydrogen atom ([H]); 466.7
C-H: C=[C]C(C=O)c1ccccc1 + hydrogen atom ([H]); 452.8
C-H: C=CC([C]=O)c1ccccc1 + hydrogen atom ([H]); 374.8
C-C: vinyl radical ([CH]=C) + O=C[CH]c1ccccc1; 342.3
C-C: C=C[CH]C=O + phenyl radical ([c]1ccccc1); 341.1
C-H: C=C[C](C=O)c1ccccc1 + hydrogen atom ([H]); 315.1
C-C: C=C[CH]c1ccccc1 + formyl radical ([CH]=O); 251.7

## C=CC(N)C=O

C-H: [CH]=CC(N)C=O + hydrogen atom ([H]); 466.3
C-H: C=[C]C(N)C=O + hydrogen atom ([H]); 458.4
N-H: C=CC([NH])C=O + hydrogen atom ([H]); 425.7
C-H: C=CC(N)[C]=O + hydrogen atom ([H]); 372.5
C-C: vinyl radical ([CH]=C) + N[CH]C=O; 314.6
C-N: C=C[CH]C=O + amino radical ([NH2]); 278.6
C-H: C=C[C](N)C=O + hydrogen atom ([H]); 271.9
C-C: C=C[CH]N + formyl radical ([CH]=O); 256.7

## C=CC(S)C=O

C-H: [CH]=CC(S)C=O + hydrogen atom ([H]); 467.9
C-H: C=[C]C(S)C=O + hydrogen atom ([H]); 452.2
C-H: C=CC(S)[C]=O + hydrogen atom ([H]); 377.6
S-H: C=CC([S])C=O + hydrogen atom ([H]); 366.7
C-C: vinyl radical ([CH]=C) + O=C[CH]S; 335.9
C-H: C=C[C](S)C=O + hydrogen atom ([H]); 314.2
C-C: C=C[CH]S + formyl radical ([CH]=O); 267.7
C-S: C=C[CH]C=O + sulfanyl radical ([SH]); 224.8

## C=CC([SiH3])C=O

C-H: [CH]=CC([SiH3])C=O + hydrogen atom ([H]); 464.8
C-H: C=[C]C([SiH3])C=O + hydrogen atom ([H]); 455.4
C-C: vinyl radical ([CH]=C) + O=C[CH][SiH3]; 386.5
Si-H: C=CC([SiH2])C=O + hydrogen atom ([H]); 384.7
C-H: C=CC([SiH3])[C]=O + hydrogen atom ([H]); 372.5
C-H: C=C[C]([SiH3])C=O + hydrogen atom ([H]); 339.5
C-C: C=C[CH][SiH3] + formyl radical ([CH]=O); 284.8
C-Si: C=C[CH]C=O + [SiH3]; 278.1